# Conformers of O=[N+]([O-])c1c[nH]nc1C[C@@]12CCCC[C@@H]1CCNC2, computed (isolated molecules, atoms numbered as in the SMILES, hydrogens last, machine-learned potential, ±0.004 eV)

conformer: shape | energy above the lowest (eV)
1: O1-N2-C4-C5 170°; N7-C8-C9-C10 87°; C8-C9-C10-C11 67°; C9 on C10 equatorial; C19 on C10 axial; C16 on C15 equatorial; C9 on C10 axial; C11 on C10 equatorial; C14 on C15 axial | 0.000
2: O1-N2-C4-C5 -174°; N7-C8-C9-C10 -85°; C8-C9-C10-C11 -62°; C9 on C10 equatorial; C19 on C10 axial; C16 on C15 equatorial; C9 on C10 axial; C11 on C10 equatorial; C14 on C15 axial | 0.029
3: O1-N2-C4-C5 -175°; N7-C8-C9-C10 -99°; C8-C9-C10-C11 -20°; C9 on C10 axial; C19 on C10 equatorial; C16 on C15 axial; C9 on C10 equatorial; C11 on C10 axial; C14 on C15 equatorial | 0.110
4: O1-N2-C4-C5 -3°; N7-C8-C9-C10 7°; C8-C9-C10-C11 59°; C9 on C10 equatorial; C19 on C10 axial; C16 on C15 equatorial; C9 on C10 axial; C11 on C10 equatorial; C14 on C15 axial | 0.127
5: O1-N2-C4-C5 164°; N7-C8-C9-C10 94°; C8-C9-C10-C11 -169° | 0.153